# Proton affinities (calculated, isolated molecules, 298.15 K, ±0.4 kcal/mol)

## CS(=O)C1CC1CO

ion formed	atom	proton affinity (kcal/mol)
CS(=[OH+])C1CC1CO	O	221.7

## CS(=O)C1CC1N

ion formed	atom	proton affinity (kcal/mol)
CS(=O)C1CC1[NH3+]	N	225.5